**Computed geometry (gas phase, Å, at the energy minimum)**

NNc1cc(C(F)(F)F)c2cc(NC(=O)c3ccsc3)ccc2c1, C16H12F3N3OS:

Rotational constants (GHz): 0.453, 0.090, 0.077

36
NNc1cc(C(F)(F)F)c2cc(NC(=O)c3ccsc3)ccc2c1
F -2.47 -2.38 -0.72
C -3.14 0.72 -1.95
H 1.70 -1.95 0.80
N -4.08 2.92 -2.16
C -2.21 -0.16 -1.48
H 4.74 -5.17 1.78
C 4.53 -4.17 2.12
H 1.80 1.68 1.49
C -1.04 1.68 -0.40
H -4.51 2.57 -3.00
H 0.10 3.21 0.60
H -4.05 4.72 -1.34
H 4.71 -1.23 4.03
C -2.02 2.57 -0.91
S 5.33 -3.53 3.49
H -2.92 4.51 -2.50
F -3.41 -1.86 -2.58
N 1.86 -1.00 1.09
C 3.67 -2.02 2.27
C -0.12 -0.57 -0.15
F -1.27 -2.08 -2.48
H 3.11 -3.47 0.67
C 0.99 1.31 0.89
C 3.68 -3.26 1.57
N -3.88 4.31 -2.25
H -3.97 0.35 -2.55
C 0.04 2.15 0.39
H -1.93 3.62 -0.67
C -1.11 0.29 -0.68
C 0.91 -0.07 0.62
C -2.34 -1.61 -1.82
C 4.53 -2.04 3.34
C 2.88 -0.80 1.98
O 3.12 0.27 2.51
H -0.17 -1.63 -0.35
C -3.06 2.11 -1.67

NNc1cc(C(N)=O)c([C@@H](F)C(F)F)c(NC[C@H]2CCCN2)n1, C13H19F3N6O:

Rotational constants (GHz): 0.325, 0.204, 0.138

42
NNc1cc(C(N)=O)c([C@@H](F)C(F)F)c(NC[C@H]2CCCN2)n1
H 0.48 -4.05 -0.59
H -1.08 -3.35 -2.19
H -2.07 2.60 -0.45
H -2.66 -4.04 1.54
C -0.17 1.66 -0.13
C -1.67 1.64 -0.16
H -1.99 2.04 1.94
N 1.97 0.50 -0.21
H 2.46 3.80 0.28
F -2.15 0.71 -1.08
H -2.69 -2.37 0.95
F -3.64 1.31 1.08
N -1.27 -3.03 -1.25
C -0.09 -3.13 -0.39
H 4.43 2.46 -0.17
H -0.28 -4.07 1.57
C -0.69 -3.21 1.04
N 4.67 0.47 -0.31
H -0.17 6.09 -0.33
H 4.72 -0.15 0.49
C -0.21 4.14 0.24
H 1.02 5.10 -1.10
C -2.21 -3.34 0.84
C 1.92 2.88 0.09
C 0.83 -1.95 -0.61
H -0.91 -0.80 -0.70
H 4.10 -0.02 -0.99
C 2.59 1.66 -0.02
C 0.62 0.48 -0.26
N 0.32 5.21 -0.40
H 1.64 -1.97 0.12
H -3.30 -3.58 -1.05
H -0.44 -2.31 1.61
N 0.06 -0.73 -0.44
O -1.20 4.22 0.95
C -2.29 1.31 1.19
F -1.93 0.07 1.61
N 3.96 1.62 0.10
C 0.53 2.85 0.04
H -2.16 -4.89 -0.67
H 1.28 -2.00 -1.60
C -2.33 -3.81 -0.60

NNc1cc([C@@H](O)[C@@H]2CCC[C@@](Cl)(C(=O)O)[C@@H]2O)ncn1, C12H17ClN4O4:

Rotational constants (GHz): 0.569, 0.149, 0.133

38
NNc1cc([C@@H](O)[C@@H]2CCC[C@@](Cl)(C(=O)O)[C@@H]2O)ncn1
H 4.34 -0.03 0.76
H 0.85 2.14 1.92
C 1.02 -1.05 0.58
C 1.26 1.13 1.82
H 0.44 0.11 3.23
O 1.89 2.86 -0.29
C 3.32 -0.14 1.11
C -2.07 0.22 -1.09
O 3.93 1.99 -0.58
C 2.48 -0.95 0.13
C -1.90 -0.33 0.16
H 2.91 -1.94 0.02
H 2.52 -0.48 -0.86
O -1.23 -0.33 2.46
Cl 3.68 2.15 2.53
C 2.77 2.12 0.08
N -3.06 -0.05 -3.26
C -2.86 -0.50 -2.00
N -4.00 -0.62 -4.13
H 3.90 2.63 -1.31
H -1.37 1.36 1.34
H -4.83 -0.86 -3.58
O 1.31 0.48 3.07
H -2.84 0.91 -3.46
C -1.04 0.32 1.22
H -1.61 1.16 -1.36
H -3.63 -1.50 -4.46
H -3.68 -3.02 -0.14
H 0.44 -1.59 -0.17
H -1.73 -1.14 2.27
H 0.97 -1.62 1.51
C 0.43 0.34 0.80
C 2.71 1.24 1.32
H 0.47 0.89 -0.14
N -2.47 -1.50 0.51
N -3.44 -1.66 -1.66
C -3.21 -2.09 -0.42
H 3.33 -0.63 2.08

NNc1cc([C@@H](O)[C@@H]2CCC[C@@](Cl)(C(=O)O)[C@H]2O)ncn1, C12H17ClN4O4:

Rotational constants (GHz): 0.549, 0.163, 0.158

38
NNc1cc([C@@H](O)[C@@H]2CCC[C@@](Cl)(C(=O)O)[C@H]2O)ncn1
H 1.57 -3.25 -3.13
O -1.80 -1.32 1.71
H -2.16 0.81 0.48
C -1.60 3.30 1.33
H -1.17 2.29 2.87
N 1.82 -4.12 -2.67
Cl 1.03 3.62 1.54
H -1.78 0.18 -1.90
C 0.23 -1.65 0.46
H -0.41 4.13 -0.92
H 0.98 -4.67 -2.53
C -0.30 2.76 0.70
C -1.03 0.75 -1.34
C -1.20 2.24 -1.61
O -2.34 4.03 0.73
H 3.39 -4.11 -1.35
H -0.05 -2.71 -1.38
H -1.05 2.46 -2.67
C -1.18 0.47 0.15
C 2.25 -1.94 1.46
H -1.50 -0.67 2.35
H -1.75 -1.55 -0.28
C 0.63 -2.47 -0.57
H 0.87 1.01 0.51
N 2.42 -3.86 -1.43
C -0.22 3.07 -0.79
H 0.44 0.14 2.38
H -2.22 2.54 -1.37
H 0.80 2.86 -1.11
H 2.91 -1.72 2.29
O -1.85 2.92 2.58
O -0.12 0.94 2.30
C -0.11 1.25 0.92
N 2.74 -2.75 0.53
C 1.92 -3.02 -0.50
H -0.05 0.42 -1.68
C -1.16 -1.04 0.48
N 1.05 -1.37 1.49

NNc1cc([C@@H](O)[C@@H]2CCC[C@](Cl)(C(=O)O)[C@@H]2O)ncn1, C12H17ClN4O4:

Rotational constants (GHz): 0.630, 0.139, 0.128

38
NNc1cc([C@@H](O)[C@@H]2CCC[C@](Cl)(C(=O)O)[C@@H]2O)ncn1
C 1.43 -1.91 3.84
C -0.78 0.43 -3.66
H 1.53 -2.11 5.69
N -1.01 1.74 -3.84
H 2.11 -0.14 -0.81
O 1.82 0.41 2.46
C 0.49 -1.48 2.72
N -1.93 0.00 -5.74
Cl -0.03 -3.02 1.95
H -0.40 1.52 1.49
N 0.27 2.22 -1.89
H -1.38 0.89 0.17
O 0.87 -1.80 5.06
H 2.05 1.11 1.83
C 1.31 -0.67 1.71
H -1.40 0.79 -6.09
H -0.36 0.15 3.76
H 0.08 -1.12 0.04
H 2.12 -1.31 1.35
H 0.18 -1.10 -2.45
O 2.54 -2.34 3.66
H -2.40 0.39 2.40
H 1.47 2.44 -0.38
C -0.01 -0.04 -2.58
H -0.65 3.61 -3.08
H -0.98 -1.37 -4.59
C 1.30 0.53 -0.50
C -0.76 0.60 1.02
C 0.44 -0.21 0.53
N -1.34 -0.43 -4.55
C -0.73 -0.70 3.19
O 1.90 1.69 0.05
C -1.58 -0.21 2.02
C 0.49 0.90 -1.72
C -0.47 2.55 -2.94
H -2.03 -1.07 1.51
H -1.32 -1.32 3.86
H -2.85 0.37 -5.51

NNc1cc(/C=N\O)ccc1CCl, C8H10ClN3O:

Rotational constants (GHz): 1.270, 0.397, 0.318

23
NNc1cc(/C=N\O)ccc1CCl
H -0.58 -1.48 2.41
C 2.84 -0.39 -0.76
H 3.31 -0.23 -1.72
H -0.96 1.04 -2.85
N -1.54 0.05 1.55
N -1.09 -0.64 2.69
O 3.14 -1.05 1.37
Cl -3.87 -0.40 -0.73
C -0.51 0.69 -1.92
H 1.06 -0.53 1.37
H -3.00 1.65 -0.01
C -0.74 0.12 0.41
C 0.62 -0.20 0.45
C -1.31 0.59 -0.79
H 1.44 0.45 -2.78
N 3.69 -0.83 0.10
H 3.90 -1.37 1.85
H -2.97 1.50 -1.78
C -2.74 1.01 -0.84
H -0.44 -0.05 3.19
C 1.41 -0.08 -0.69
H -2.50 -0.21 1.35
C 0.83 0.36 -1.89